**Reaction enthalpies from bond strengths (computed, isolated molecules, 298.15 K, bond dissociation enthalpies in kJ/mol, ±2 kJ/mol)**

C=COC(C=Cc1cccs1)C(F)(F)F + N (ammonia) → Nc1cccs1 (2-aminothiophene) + C=COC(C=C)C(F)(F)F; broken C-C in C=COC(C=Cc1cccs1)C(F)(F)F 516, N-H in N (ammonia) 449; formed C-N in Nc1cccs1 (2-aminothiophene) 438, C-H in C=COC(C=C)C(F)(F)F 467; ΔH 965 - 905 = 60 kJ/mol

O=CCC(=O)C=CC[N+](=O)[O-] + ClCl (chlorine) → O=CCC(=O)C=CC(Cl)[N+](=O)[O-] + Cl (hydrogen chloride); broken C-H in O=CCC(=O)C=CC[N+](=O)[O-] 348, Cl-Cl in ClCl (chlorine) 242; formed C-Cl in O=CCC(=O)C=CC(Cl)[N+](=O)[O-] 256, H-Cl in Cl (hydrogen chloride) 431; ΔH 590 - 687 = -97 kJ/mol

CC(C)CC(C)CC=O + OO (hydrogen peroxide) → CO (methanol) + CC(O)CC(C)CC=O; broken C-C in CC(C)CC(C)CC=O 367, O-O in OO (hydrogen peroxide) 210; formed C-O in CO (methanol) 384, C-O in CC(O)CC(C)CC=O 402; ΔH 577 - 786 = -209 kJ/mol

CC(=O)Oc1ccc(F)s1 + [H][H] (hydrogen) → CC(=O)Oc1cccs1 (2-acetoxythiophene) + F (hydrogen fluoride); broken C-F in CC(=O)Oc1ccc(F)s1 516, H-H in [H][H] (hydrogen) 435; formed C-H in CC(=O)Oc1cccs1 (2-acetoxythiophene) 492, F-H in F (hydrogen fluoride) 570; ΔH 951 - 1062 = -111 kJ/mol

Cc1ccc(C2C(=O)NC2C=O)cc1 + CCl (chloromethane) → C (methane) + Cc1ccc(C2(Cl)C(=O)NC2C=O)cc1; broken H-C in Cc1ccc(C2C(=O)NC2C=O)cc1 354, C-Cl in CCl (chloromethane) 350; formed H-C in C (methane) 438, C-Cl in Cc1ccc(C2(Cl)C(=O)NC2C=O)cc1 278; ΔH 704 - 716 = -12 kJ/mol

COc1ccc(CSC(C)=O)cc1 + ClCl (chlorine) → Cl (hydrogen chloride) + COc1ccc(CSC(C)=O)c(Cl)c1; broken H-C in COc1ccc(CSC(C)=O)cc1 470, Cl-Cl in ClCl (chlorine) 242; formed H-Cl in Cl (hydrogen chloride) 431, C-Cl in COc1ccc(CSC(C)=O)c(Cl)c1 408; ΔH 712 - 839 = -127 kJ/mol